Vibrations (calculated, isolated molecules, harmonic)

CNC1(CC(=O)c2ccccc2)CCCCC1, C15H21NO:

Vibrational wavenumbers, cm⁻¹: 18, 37, 72, 83, 110, 147, 156, 165, 201, 239, 277, 307, 321, 328, 355, 401, 408, 418, 440, 463, 492, 513, 580, 598, 624, 671, 702, 736, 764, 786, 812, 823, 862, 864, 872, 890, 934, 951, 958, 971, 999, 1004, 1016, 1017, 1020, 1049, 1059, 1077, 1101, 1105, 1118, 1127, 1136, 1161, 1175, 1185, 1197, 1202, 1227, 1236, 1286, 1302, 1316, 1331, 1337, 1350, 1362, 1374, 1384, 1391, 1396, 1400, 1444, 1461, 1480, 1483, 1488, 1490, 1494, 1503, 1511, 1514, 1528, 1538, 1629, 1648, 1733, 2964, 3010, 3012, 3018, 3024, 3038, 3043, 3060, 3065, 3072, 3075, 3086, 3088, 3096, 3121, 3184, 3194, 3202, 3210, 3214, 3542
Zero-point energy: 9.116 eV
Entropy at 298.15 K (vibrations below 60 cm^-1 counted as 60): 524.3 J/(mol K)
Rotational constants (GHz): 1.141, 0.219, 0.217

CCc1cc(OC(C)=O)ccc1C#N, C11H11NO2:

Vibrational wavenumbers, cm⁻¹: 33, 52, 58, 82, 92, 114, 149, 157, 221, 284, 301, 309, 319, 419, 448, 460, 514, 541, 591, 594, 635, 645, 733, 736, 765, 805, 842, 885, 917, 950, 972, 1005, 1032, 1071, 1079, 1094, 1134, 1181, 1212, 1242, 1265, 1277, 1312, 1331, 1359, 1410, 1416, 1455, 1480, 1487, 1497, 1507, 1515, 1532, 1626, 1653, 1827, 2276, 3042, 3053, 3068, 3096, 3125, 3127, 3143, 3185, 3206, 3210, 3221
Zero-point energy: 5.355 eV
Entropy at 298.15 K (vibrations below 60 cm^-1 counted as 60): 494.3 J/(mol K)
Rotational constants (GHz): 1.467, 0.392, 0.327

C=Cc1ccc(C2CCC2)cc1, C12H14:

Vibrational wavenumbers, cm⁻¹: 28, 44, 95, 102, 196, 207, 280, 309, 362, 411, 490, 512, 524, 602, 650, 656, 725, 757, 794, 804, 844, 853, 896, 920, 925, 938, 948, 968, 984, 1018, 1021, 1035, 1041, 1049, 1115, 1144, 1202, 1205, 1232, 1235, 1252, 1254, 1261, 1272, 1285, 1315, 1325, 1347, 1391, 1444, 1466, 1484, 1492, 1518, 1554, 1612, 1660, 1681, 3053, 3061, 3065, 3069, 3116, 3122, 3135, 3150, 3159, 3166, 3169, 3183, 3193, 3247
Zero-point energy: 6.114 eV
Entropy at 298.15 K (vibrations below 60 cm^-1 counted as 60): 431.6 J/(mol K)
Rotational constants (GHz): 3.066, 0.434, 0.404

CN(C)COC(=O)CO, C5H11NO3:

Vibrational wavenumbers, cm⁻¹: 33, 69, 91, 113, 188, 206, 232, 246, 317, 378, 384, 434, 450, 558, 589, 727, 851, 879, 964, 1041, 1048, 1079, 1119, 1126, 1132, 1192, 1237, 1260, 1268, 1322, 1366, 1367, 1415, 1447, 1471, 1484, 1490, 1503, 1504, 1511, 1515, 1532, 1777, 2996, 2998, 3037, 3073, 3086, 3088, 3088, 3128, 3130, 3152, 3748
Zero-point energy: 4.615 eV
Entropy at 298.15 K (vibrations below 60 cm^-1 counted as 60): 422.3 J/(mol K)
Rotational constants (GHz): 3.997, 0.722, 0.702